One bond to hydrogen stretched or pressed, calculated positions (Å) and forces (eV/Å, ±0.009). Atoms in the order of the SMILES, hydrogens last

| molecule | bond | relaxed length (Å) | length (Å) | force on H, away from its neighbour (eV/Å) | energy above the relaxed shape (eV) |
| --- | --- | --- | --- | --- | --- |
| C#CCCC(=O)/N=C\B(O)O | C3–H13 | 1.09 | 1.41 | -4.43 | 0.98 |

C#CCCC(=O)/N=C\B(O)O:

Positions:
C1 -1.90 -1.21 -0.67
C2 -0.77 -1.30 -1.09
C3 0.62 -1.39 -1.52
C4 1.57 -1.39 -0.32
C5 1.40 -0.18 0.57
O6 1.46 -0.24 1.78
N7 1.29 1.02 -0.14
C8 0.30 1.82 0.01
B9 -0.99 1.66 0.93
O10 -2.09 2.32 0.49
O11 -1.01 0.99 2.10
H12 -2.90 -1.13 -0.32
H13 0.91 -0.29 -2.36
H14 0.77 -2.30 -2.10
H15 2.60 -1.39 -0.67
H16 1.42 -2.27 0.30
H17 0.37 2.74 -0.58
H18 -2.83 2.23 1.10
H19 -0.16 0.58 2.31

Forces:
C1 -0.09 0.01 0.04
C2 0.35 0.19 -0.24
C3 0.60 2.78 -2.01
C4 0.00 0.30 -0.22
C5 0.01 0.06 -0.01
O6 0.00 -0.02 -0.01
N7 -0.01 0.02 0.05
C8 0.01 -0.01 -0.01
B9 0.04 0.01 -0.01
O10 -0.03 0.00 0.00
O11 -0.02 -0.01 0.01
H12 0.01 -0.01 0.00
H13 -0.92 -3.45 2.62
H14 0.06 0.21 -0.20
H15 0.02 -0.01 0.00
H16 -0.06 -0.05 -0.02
H17 0.00 0.00 0.01
H18 0.01 0.00 -0.01
H19 0.01 0.00 0.00